Calculated reaction enthalpies from bond strengths (isolated molecules, 298.15 K, bond dissociation enthalpies in kcal/mol, ±0.5 kcal/mol)

C=CCCO[N+](=O)[O-] + [H][H] -> CCO[N+](=O)[O-] + C=C: ΔH -8.4 kcal/mol
  broken: C-C in C=CCCO[N+](=O)[O-] 101.0, H-H in [H][H] 104.1
  formed: C-H in CCO[N+](=O)[O-] 103.0, C-H in C=C 110.5